**Isomers, calculated (isolated molecules, 298.15 K)**

C14H17ClO (±1.1 kJ/mol)

isomer: relative enthalpy (kJ/mol)
- OCC[C@H]1CCC=C[C@@H]1c1ccc(Cl)cc1: 0.0
- OCC[C@H]1CCC=C[C@H]1c1ccc(Cl)cc1: 6.9

C13H16O2 (±3 kJ/mol)

- CC(C)(C)C(=C=O)COc1ccccc1: 0.0
- COc1ccc(C(=O)CC2CCC2)cc1: 3.9
- COc1ccc(CC(=C=O)C(C)C)cc1: 8.9
- COc1ccc(CC(=O)C2CCC2)cc1: 11.8
- CC#CC[C@](O)(Cc1ccccc1)OC: 55.8

C7H11NO5S (±1 kJ/mol)

- COC[C@H]1C(=O)NC(=O)[C@@H]1S(C)(=O)=O: 0.0
- COC[C@H]1C(=O)NC(=O)[C@H]1S(C)(=O)=O: 20.4

C8H16N2O2 (±2 kJ/mol)

- CC[C@H](CCC(N)=O)CC(N)=O: 0.0
- CC(=O)NC[C@H](CC=O)N(C)C: 172.1

C6H9ClN2O2 (±0.9 kJ/mol)

- CN(C)[C@H]1C(=O)NC(=O)[C@@H]1Cl: 0.0
- CN(C)[C@H]1C(=O)NC(=O)[C@H]1Cl: 6.8

C17H28N2O2S2 (±4 kJ/mol)

- O=C(N[C@H]1CC[C@H]2OCC[C@H]2C1)N[C@@H]1CC[C@H]2[C@H](S)CC[C@@H]2S1: 0.0
- O=C(O[C@H]1SCC[C@H]2NCSC[C@@H]21)[C@H]1CCC[C@H]2CCCN[C@@H]21: 21.4
- CCc1cccc([C@H](C)[C@]2(S(C)(=O)=O)CCSCNC2)c1NC: 159.8
- CN[C@H]1CO[C@H](C(=O)[C@@H]2CSC[C@](CC#N)(C(C)(C)C)C2)SC1: 172.6
- CC[C@]1(CSc2cc[nH]n2)[C@H]2[C@H](C)[C@H](C)CC[C@H]2[C@H]1S(C)(=O)=O: 216.3
- O=S(=O)(C#C[C@H]1CCCSC1)N[C@H]1CC[C@@H]2CCCCN[C@H]2C1: 281.9
- O=[N+]([O-])[C@H]1C[C@H]2CC[C@H]3C[C@@H](CS[C@@H]4CCCSCC4)[C@@H]3[C@H]2N1: 411.0

C9H11NO3 (±1 kJ/mol)

- C=C[C@H](CC(=O)O)OC/C=C/C#N: 0.0
- C=C[C@H](CC(=O)O)OC/C=C\C#N: 4.4

C10H18N2O2S (±1 kJ/mol)

- COC(=O)N[C@]12CC[C@H](N)[C@H]1S[C@H](C)C2: 0.0
- COC(=O)N[C@]12CC[C@H](N)[C@H]1S[C@@H](C)C2: 1.5
- COC(=O)N[C@]12CC[C@@H](N)[C@H]1S[C@H](C)C2: 3.8
- COC(=O)N[C@]12CC[C@H](N)[C@@H]1S[C@H](C)C2: 30.7